Calculated bond lengths and angles (isolated molecules, atoms numbered as in the SMILES, hydrogens last):

C=C(c1c(OC)cccc1[C@@](O)(Cl)[C@@]1(SC)C[C@@H]1P(C)C)[N+](=O)[O-]:

bond: length (Å)
- C1=C2: 1.326
- C2-C3: 1.482
- C3:C4: 1.412
- C4-O5: 1.355
- O5-C6: 1.416
- C4:C7: 1.386
- C7:C8: 1.390
- C8:C9: 1.381
- C9:C10: 1.401
- C10-C11: 1.525
- C11-O12: 1.370
- C11-Cl13: 1.860
- C11-C14: 1.540
- C14-S15: 1.790
- S15-C16: 1.804
- C14-C17: 1.496
- C17-C18: 1.506
- C18-P19: 1.833
- P19-C20: 1.839
- P19-C21: 1.838
- C2-N22: 1.478
- N22=O23: 1.220
- N22-O24: 1.226
- C10:C3: 1.403
- C18-C14: 1.522

angle: value (degrees)
- C1-C2-C3: 127.2
- C1-C2-N22: 117.5
- C3-C2-N22: 115.0
- C2-C3-C4: 114.0
- C2-C3-C10: 126.8
- C4-C3-C10: 119.1
- C3-C4-O5: 114.7
- C3-C4-C7: 121.6
- O5-C4-C7: 123.7
- C4-O5-C6: 117.4
- C4-C7-C8: 118.6
- C7-C8-C9: 120.8
- C8-C9-C10: 121.3
- C9-C10-C11: 117.9

C=C(c1c(OC)cccc1[C@@](O)(Cl)[C@@]1(SC)C[C@H]1P(C)C)[N+](=O)[O-]:

bond: length (Å)
- C1=C2: 1.326
- C2-C3: 1.482
- C3:C4: 1.409
- C4-O5: 1.356
- O5-C6: 1.416
- C4:C7: 1.387
- C7:C8: 1.390
- C8:C9: 1.383
- C9:C10: 1.397
- C10-C11: 1.527
- C11-O12: 1.375
- C11-Cl13: 1.843
- C11-C14: 1.539
- C14-S15: 1.788
- S15-C16: 1.803
- C14-C17: 1.502
- C17-C18: 1.510
- C18-P19: 1.820
- P19-C20: 1.831
- P19-C21: 1.828
- C2-N22: 1.481
- N22=O23: 1.222
- N22-O24: 1.223
- C10:C3: 1.404
- C18-C14: 1.522

angle: value (degrees)
- C1-C2-C3: 127.1
- C1-C2-N22: 117.2
- C3-C2-N22: 115.5
- C2-C3-C4: 114.4
- C2-C3-C10: 126.4
- C4-C3-C10: 119.2
- C3-C4-O5: 114.8
- C3-C4-C7: 121.4
- O5-C4-C7: 123.8
- C4-O5-C6: 117.3
- C4-C7-C8: 118.6
- C7-C8-C9: 121.0
- C8-C9-C10: 120.9
- C9-C10-C11: 119.9

C=C(c1c(OC)cccc1[C@@](O)(Cl)[C@]1(SC)C[C@H]1P(C)C)[N+](=O)[O-]:

bond: length (Å)
- C1=C2: 1.326
- C2-C3: 1.479
- C3:C4: 1.407
- C4-O5: 1.356
- O5-C6: 1.415
- C4:C7: 1.388
- C7:C8: 1.392
- C8:C9: 1.381
- C9:C10: 1.397
- C10-C11: 1.514
- C11-O12: 1.381
- C11-Cl13: 1.856
- C11-C14: 1.529
- C14-S15: 1.788
- S15-C16: 1.805
- C14-C17: 1.502
- C17-C18: 1.507
- C18-P19: 1.838
- P19-C20: 1.834
- P19-C21: 1.840
- C2-N22: 1.476
- N22=O23: 1.220
- N22-O24: 1.223
- C10:C3: 1.395
- C18-C14: 1.518

angle: value (degrees)
- C1-C2-C3: 125.9
- C1-C2-N22: 118.3
- C3-C2-N22: 115.8
- C2-C3-C4: 116.7
- C2-C3-C10: 124.1
- C4-C3-C10: 119.2
- C3-C4-O5: 115.0
- C3-C4-C7: 120.9
- O5-C4-C7: 124.1
- C4-O5-C6: 117.2
- C4-C7-C8: 119.0
- C7-C8-C9: 120.9
- C8-C9-C10: 120.3
- C9-C10-C11: 118.4

C=C(c1cc(B(O)O)ccc1SCS(N)(=O)=O)C(F)F:

bond: length (Å)
- C1=C2: 1.333
- C2-C3: 1.485
- C3:C4: 1.395
- C4:C5: 1.397
- C5-B6: 1.568
- B6-O7: 1.365
- B6-O8: 1.359
- C5:C9: 1.399
- C9:C10: 1.387
- C10:C11: 1.393
- C11-S12: 1.776
- S12-C13: 1.799
- C13-S14: 1.782
- S14-N15: 1.646
- S14=O16: 1.426
- S14=O17: 1.428
- C2-C18: 1.504
- C18-F19: 1.355
- C18-F20: 1.365
- C11:C3: 1.402

angle: value (degrees)
- C1-C2-C3: 122.9
- C1-C2-C18: 121.2
- C3-C2-C18: 115.7
- C2-C3-C4: 119.2
- C2-C3-C11: 122.3
- C4-C3-C11: 118.5
- C3-C4-C5: 122.3
- C4-C5-B6: 122.2
- C4-C5-C9: 117.9
- B6-C5-C9: 119.9
- C5-B6-O7: 124.1
- C5-B6-O8: 117.9
- O7-B6-O8: 118.0
- C5-C9-C10: 121.0

C=C(c1cc(C(=O)OC)c(N(C)N)nn1)S(N)(=O)=O:

bond: length (Å)
- C1=C2: 1.334
- C2-C3: 1.476
- C3:C4: 1.404
- C4:C5: 1.369
- C5-C6: 1.491
- C6=O7: 1.203
- C6-O8: 1.339
- O8-C9: 1.434
- C5:C10: 1.418
- C10-N11: 1.371
- N11-C12: 1.449
- N11-N13: 1.410
- C10:N14: 1.333
- N14:N15: 1.329
- C2-S16: 1.780
- S16-N17: 1.627
- S16=O18: 1.426
- S16=O19: 1.423
- N15:C3: 1.327

angle: value (degrees)
- C1-C2-C3: 123.9
- C1-C2-S16: 118.5
- C3-C2-S16: 117.5
- C2-C3-C4: 121.2
- C2-C3-N15: 117.3
- C4-C3-N15: 121.5
- C3-C4-C5: 118.6
- C4-C5-C6: 119.8
- C4-C5-C10: 116.6
- C6-C5-C10: 123.1
- C5-C6-O7: 124.6
- C5-C6-O8: 111.0
- O7-C6-O8: 124.2
- C6-O8-C9: 114.1

C=C(c1cc(CN)nnn1)N(C)C:

bond: length (Å)
- C1=C2: 1.342
- C2-C3: 1.483
- C3:C4: 1.386
- C4:C5: 1.380
- C5-C6: 1.504
- C6-N7: 1.457
- C5:N8: 1.340
- N8:N9: 1.320
- N9:N10: 1.319
- C2-N11: 1.406
- N11-C12: 1.448
- N11-C13: 1.459
- N10:C3: 1.342

angle: value (degrees)
- C1-C2-C3: 119.5
- C1-C2-N11: 125.3
- C3-C2-N11: 114.9
- C2-C3-C4: 122.1
- C2-C3-N10: 117.0
- C4-C3-N10: 121.0
- C3-C4-C5: 115.9
- C4-C5-C6: 123.5
- C4-C5-N8: 121.4
- C6-C5-N8: 115.1
- C5-C6-N7: 111.7
- C5-N8-N9: 119.9
- N8-N9-N10: 121.8
- N9-N10-C3: 120.1